# Calculated enthalpies of isomers of C6H8F2O2 (isolated molecules, 298.15 K, ±1.9 kJ/mol)

| isomer | enthalpy above the lowest of these (kJ/mol) |
| --- | --- |
| O=C(OC(F)F)C1CCC1 | 0 |
| O=C[C@]1(C(F)F)CCCO1 | 35 |
| CCC(=O)CC(=O)C(F)F | 2 |